# Calculated conformers of O=Cc1ccc2ccc([N+](=O)[O-])nc2c1 (gas phase, atoms numbered as in the SMILES, hydrogens last, ±0.1 kcal/mol)

conformer,shape,energy above the lowest (kcal/mol)
1,O1-C2-C3-C4 0°; C8-C9-N10-O11 0°,0.00
2,O1-C2-C3-C4 -180°; C8-C9-N10-O11 -180°,1.53